Calculated enthalpies of isomers (gas phase, 298.15 K):

**C7H6F3NO5 (±1.1 kJ/mol)**

isomer	relative enthalpy (kJ/mol)
COC(=O)[C@@H]1C(=O)NC(=O)[C@H]1OC(F)(F)F	0.0
COC(=O)[C@@H]1C(=O)NC(=O)[C@@H]1OC(F)(F)F	9.1

**C12H16O2 (±1 kJ/mol)**

isomer	relative enthalpy (kJ/mol)
CO[C@@H]1CC[C@@H](Oc2ccccc2)C1	0.0
CO[C@@H]1CC[C@H](Oc2ccccc2)C1	4.5

**C9H12O2 (±2 kJ/mol)**

isomer	relative enthalpy (kJ/mol)
COC[C@H]1C=C[C@@H](C=O)C=C1	0.0
O=CC/C=C/C(=O)CC1CC1	4.5